Calculated positions (Å), relaxed molecules. Atoms in the order of the SMILES, hydrogens last

**NCC(O)=S**

atom  x (Å)   y (Å)   z (Å)
N1    -1.096  -0.394  0.459
C2    -0.009  0.571   0.296
C3    1.072   0.001   -0.616
O4    0.705   -1.116  -1.221
S5    2.508   0.724   -0.831
H6    -2.003  0.037   0.376
H7    -1.054  -0.861  1.353
H8    -0.383  1.475   -0.183
H9    0.455   0.870   1.233
H10   -0.193  -1.307  -0.864

**CO/C(CC(F)F)=N\CCCO**

atom  x (Å)   y (Å)   z (Å)
C1    2.653   0.048   -0.272
O2    1.383   -0.273  0.291
C3    0.325   -0.539  -0.537
C4    0.532   -0.363  -2.016
C5    -0.775  -0.346  -2.767
F6    -0.508  -0.402  -4.102
F7    -1.415  0.829   -2.543
N8    -0.789  -0.930  -0.089
C9    -0.983  -1.094  1.344
C10   -1.728  0.104   1.925
C11   -0.957  1.409   1.820
O12   0.289   1.365   2.499
H13   2.984   -0.719  -0.970
H14   2.634   1.018   -0.765
H15   3.342   0.089   0.566
H16   1.142   -1.178  -2.408
H17   1.047   0.571   -2.240
H18   -1.446  -1.158  -2.507
H19   -0.043  -1.244  1.878
H20   -1.592  -1.986  1.483
H21   -1.939  -0.100  2.976
H22   -2.683  0.217   1.406
H23   -0.813  1.674   0.768
H24   -1.528  2.211   2.283
H25   0.865   0.799   1.978

**C=C[C@@H](S/C=C/Cl)C(=O)O**

atom  x (Å)   y (Å)   z (Å)
C1    1.084   2.159   1.066
C2    0.354   1.087   0.765
C3    -0.153  0.816   -0.611
S4    0.666   -0.630  -1.396
C5    0.324   -1.880  -0.217
C6    1.322   -2.628  0.252
Cl7   1.045   -3.979  1.284
C8    -1.638  0.548   -0.634
O9    -2.233  -0.085  0.200
O10   -2.226  1.079   -1.718
H11   1.443   2.326   2.071
H12   1.339   2.896   0.316
H13   0.096   0.355   1.520
H14   0.077   1.636   -1.288
H15   -0.706  -2.064  0.061
H16   2.360   -2.456  0.010
H17   -3.156  0.820   -1.681

**O=C(O)COC(=O)/C=C\Cl**

atom  x (Å)   y (Å)   z (Å)
O1    1.757   -0.312  1.505
C2    1.994   0.565   0.724
O3    3.233   0.957   0.380
C4    0.966   1.410   0.008
O5    -0.342  0.949   0.279
C6    -0.664  -0.198  -0.371
O7    0.069   -0.733  -1.160
C8    -2.010  -0.632  0.036
C9    -2.703  -1.636  -0.506
Cl10  -2.193  -2.629  -1.798
H11   3.848   0.400   0.874
H12   1.180   1.400   -1.058
H13   1.021   2.427   0.384
H14   -2.470  -0.082  0.844
H15   -3.687  -1.887  -0.141

**CC(C)C/C([SiH3])=N/O**

atom  x (Å)   y (Å)   z (Å)
C1    -0.117  0.435   -1.855
C2    0.036   -0.760  -0.923
C3    0.695   -1.927  -1.645
C4    0.853   -0.389  0.321
C5    0.180   0.649   1.172
Si6   -1.424  0.304   2.106
N7    0.746   1.797   1.222
O8    -0.007  2.678   2.026
H9    0.863   0.771   -2.199
H10   -0.599  1.278   -1.359
H11   -0.711  0.170   -2.729
H12   -0.960  -1.077  -0.595
H13   0.120   -2.217  -2.525
H14   0.783   -2.798  -0.995
H15   1.697   -1.650  -1.977
H16   1.011   -1.290  0.921
H17   1.833   -0.015  0.015
H18   -1.253  0.559   3.545
H19   -2.527  1.118   1.567
H20   -1.734  -1.126  1.901
H21   0.511   3.486   2.005

**O=C(COc1ccccc1)O/N=C\O**

atom  x (Å)   y (Å)   z (Å)
O1    -1.611  -2.907  -0.675
C2    -0.881  -2.263  0.015
C3    0.630   -2.446  0.040
O4    1.344   -1.385  0.624
C5    1.226   -0.157  0.035
C6    1.635   0.925   0.813
C7    1.547   2.213   0.305
C8    1.049   2.434   -0.977
C9    0.643   1.352   -1.744
C10   0.725   0.051   -1.248
O11   -1.243  -1.291  0.881
N12   -2.660  -1.081  0.934
C13   -2.841  0.171   1.118
O14   -1.936  1.141   1.190
H15   0.949   -2.653  -0.983
H16   0.847   -3.323  0.647
H17   2.013   0.734   1.808
H18   1.862   3.047   0.916
H19   0.974   3.438   -1.368
H20   0.250   1.509   -2.738
H21   0.393   -0.772  -1.863
H22   -3.862  0.500   1.234
H23   -1.055  0.765   1.042